**Electron affinities of radicals, calculated (isolated molecules, 298.15 K, ±2 kJ/mol)**

radical: anion | electron affinity (kJ/mol)
C1CC2C[N]COC2O1: C1CC2C[N-]COC2O1 | 135